Deprotonation enthalpies (calculated, isolated molecules, 298.15 K, ±0.5 kcal/mol)

CP(C)(=O)CC(=O)CCc1ccccc1

ion formed: atom, deprotonation enthalpy (kcal/mol)
CP(C)(=O)[CH-]C(=O)CCc1ccccc1: C, 342.9
CP(C)(=O)CC(=O)[CH-]Cc1ccccc1: C, 349.7

CP(C)(=O)CC(=O)C[N+](=O)[O-]

CP(C)(=O)CC(=O)[CH-][N+](=O)[O-]: C, 322.7
CP(C)(=O)[CH-]C(=O)C[N+](=O)[O-]: C, 331.6

CP(C)CC(=O)CCC#N

CP(C)[CH-]C(=O)CCC#N: C, 344.2
CP(C)CC(=O)[CH-]CC#N: C, 348.6
CP(C)CC(=O)C[CH-]C#N: C, 363.3

CP(C)CC(=O)CO

CP(C)[CH-]C(=O)CO: C, 347.0
CP(C)CC(=O)[CH-]O: C, 356.7
CP(C)CC(=O)C[O-]: O, 362.4